## Bond dissociation enthalpy by substituent (computed, isolated molecules, 298.15 K, from a machine-learned potential, ±0.5 kcal/mol)

substituent: molecule; product; bond dissociation enthalpy (kcal/mol)
amino: NCC(O)CN; [CH2]N + NC[CH]O; 79.4
mercapto: NCC(O)CS; NC[CH]O + [CH2]S; 79.7
acetyl: CC(=O)CC(O)CN; [CH2]C(C)=O + NC[CH]O; 81.0
methoxycarbonyl: COC(=O)CC(O)CN; [CH2]C(=O)OC + NC[CH]O; 83.3
tert-butyl: CC(C)(C)CC(O)CN; [CH2]C(C)(C)C + NC[CH]O; 84.6
carbamoyl: NCC(O)CC(N)=O; NC[CH]O + [CH2]C(N)=O; 84.8
benzyl: NCC(O)CCc1ccccc1; NC[CH]O + [CH2]Cc1ccccc1; 87.1
hydroxymethyl: NCC(O)CCO; NC[CH]O + [CH2]CO; 88.2

fluoro: OCCC(CO)CF; [CH2]C(CF)CCO + [OH]; 95.3
isopropyl: CC(C)CC(CO)CCO; [CH2]C(CCO)CC(C)C + [OH]; 95.7
H: CC(CO)CCO; [CH2]C(C)CCO + [OH]; 95.8
propargyl: C#CCCC(CO)CCO; C#CCCC([CH2])CCO + [OH]; 95.8
4-methylphenyl: Cc1ccc(CC(CO)CCO)cc1; [CH2]C(CCO)Cc1ccc(C)cc1 + [OH]; 96.5
isopropenyl: C=C(C)CC(CO)CCO; [CH2]C(CCO)CC(=C)C + [OH]; 96.9

aminomethyl: NCN1CCN(F)CC1; NCN1[CH]CN(F)CC1 + [H]; 92.4
methylthio: CSN1CCN(F)CC1; CSN1[CH]CN(F)CC1 + [H]; 93.8
amino: NN1CCN(F)CC1; NN1[CH]CN(F)CC1 + [H]; 94.1
acetyl: CC(=O)N1CCN(F)CC1; CC(=O)N1[CH]CN(F)CC1 + [H]; 94.6
formyl: O=CN1CCN(F)CC1; O=CN1[CH]CN(F)CC1 + [H]; 95.1
cyano: N#CN1CCN(F)CC1; N#CN1[CH]CN(F)CC1 + [H]; 95.9
trifluoromethyl: FN1CCN(C(F)(F)F)CC1; FN1C[CH]N(C(F)(F)F)CC1 + [H]; 96.3
methylsulfonyl: CS(=O)(=O)N1CCN(F)CC1; CS(=O)(=O)N1[CH]CN(F)CC1 + [H]; 98.0